Enthalpies of isomers, calculated (gas phase, 298.15 K):

C12H13NO4 (±0.012 eV):

isomer,enthalpy above the lowest of these (eV)
Nc1ccc([C@H]2C(=O)OC[C@@H]2CC(=O)O)cc1,0.000
Nc1ccc([C@H]2C(=O)OC[C@H]2CC(=O)O)cc1,0.016

C11H11F3O3 (±0.03 eV):

isomer,enthalpy above the lowest of these (eV)
COc1ccc([C@H](CC(F)(F)F)C(=O)O)cc1,0.000
COc1ccc(CC(=O)OCC(F)(F)F)cc1,0.560
O=CCOCOCc1ccc(C(F)(F)F)cc1,1.531

C7H8O2 (±0.008 eV):

isomer,enthalpy above the lowest of these (eV)
CC#C/C(O)=C/C(C)=O,0.000
CC#C/C(O)=C\C(C)=O,0.416

C12H19N3O4S2 (±0.04 eV):

isomer,enthalpy above the lowest of these (eV)
CCO[C@]1(S(N)(=O)=O)CCc2c(OC)nc(C)nc2[C@@H]1S,0.000
CC(C)[C@H]1CSC[C@@](C=O)(NS(=O)(=O)c2nocc2N)C1,2.080